# Electron affinities of radicals, calculated (isolated molecules, 298.15 K, ±0.019 eV)

radical	anion	electron affinity (eV)
C[C](Br)S(C)(=O)=O	C[C-](Br)S(C)(=O)=O	2.244
[CH2]S(=O)(=O)C(C)Br	[CH2-]S(=O)(=O)C(C)Br	2.591
C[C](Br)S(C)=O	C[C-](Br)S(C)=O	1.932
[CH2]S(=O)C(C)Br	[CH2-]S(=O)C(C)Br	2.031